Electron affinities of radicals, calculated (gas phase, 298.15 K, machine-learned potential, ±2 kJ/mol):

{"radical": "[O]Cc1nccc(O)n1", "anion": "[O-]Cc1nccc(O)n1", "electron_affinity_kj_per_mol": 204.1}
{"radical": "[O]Cc1nccc(Cl)n1", "anion": "[O-]Cc1nccc(Cl)n1", "electron_affinity_kj_per_mol": 221.5}
{"radical": "[O]c1ccnc(-c2ccccc2)n1", "anion": "[O-]c1ccnc(-c2ccccc2)n1", "electron_affinity_kj_per_mol": 342.7}
{"radical": "[O]c1ccnc(CO)n1", "anion": "[O-]c1ccnc(CO)n1", "electron_affinity_kj_per_mol": 358.8}